Computed conformers (gas phase, atoms numbered as in the SMILES, hydrogens last, ±0.1 kcal/mol)

c1cnc2c(Nc3cn[nH]c3)cccc2c1:

{"conformer": "1", "shape": "C4-C5-N6-C7 -169°; C5-N6-C7-C8 55°", "relative_energy_kcal_per_mol": 0.00}
{"conformer": "2", "shape": "C4-C5-N6-C7 -170°; C5-N6-C7-C8 -154°", "relative_energy_kcal_per_mol": 0.07}

C[C@@]12NCC[C@@H]1[C@@H]1S[C@H](C=O)C[C@@H]1N2:

{"conformer": "1", "shape": "S8-C9-C10-O11 -147°", "relative_energy_kcal_per_mol": 0.00}
{"conformer": "2", "shape": "S8-C9-C10-O11 -117°; hydrogen bond N14-H···O11 2.17 Å", "relative_energy_kcal_per_mol": 0.33}
{"conformer": "3", "shape": "S8-C9-C10-O11 -180°", "relative_energy_kcal_per_mol": 0.87}
{"conformer": "4", "shape": "S8-C9-C10-O11 118°", "relative_energy_kcal_per_mol": 1.60}
{"conformer": "5", "shape": "S8-C9-C10-O11 121°", "relative_energy_kcal_per_mol": 2.60}